**Computed enthalpies of homolysis (gas phase, 298.15 K, ±0.5 kcal/mol)**

NCNC(=O)C(N)N:

| bond | radicals formed | enthalpy of homolysis (kcal/mol) |
| --- | --- | --- |
| C-N | N[CH]C(=O)NCN + [NH2] | 78.1 |
| C-H | NCNC(=O)[C](N)N + [H] | 81.6 |
| C-N | [NH2] + [CH2]NC(=O)C(N)N | 82.4 |
| C-C | NCN[C]=O + N[CH]N | 83.5 |
| C-H | N[CH]NC(=O)C(N)N + [H] | 94.7 |
| C-N | [CH2]N + [NH]C(=O)C(N)N | 95.9 |
| C-N | [NH]CN + NC(N)[C]=O | 100.2 |
| N-H | [NH]C(N)C(=O)NCN + [H] | 100.6 |
| N-H | [NH]CNC(=O)C(N)N + [H] | 102.3 |
| N-H | NC[N]C(=O)C(N)N + [H] | 111.2 |

NCNC(=O)C(N)O:

| bond | radicals formed | enthalpy of homolysis (kcal/mol) |
| --- | --- | --- |
| C-N | NCNC(=O)[CH]O + [NH2] | 79.9 |
| C-N | [NH2] + [CH2]NC(=O)C(N)O | 82.6 |
| C-H | NCNC(=O)[C](N)O + [H] | 84.4 |
| C-C | NCN[C]=O + N[CH]O | 87.5 |
| C-O | N[CH]C(=O)NCN + [OH] | 89.9 |
| C-H | N[CH]NC(=O)C(N)O + [H] | 93.0 |
| C-N | [CH2]N + [NH]C(=O)C(N)O | 96.4 |
| N-H | [NH]C(O)C(=O)NCN + [H] | 102.2 |
| N-H | [NH]CNC(=O)C(N)O + [H] | 102.2 |
| C-N | [NH]CN + NC(O)[C]=O | 103.5 |
| O-H | NCNC(=O)C(N)[O] + [H] | 110.5 |
| N-H | NC[N]C(=O)C(N)O + [H] | 112.0 |